Bond dissociation enthalpies of CC(C)(C)c1ncc(Br)cn1, computed (isolated molecules, 298.15 K, from a machine-learned potential, ±0.5 kcal/mol):

bond: radicals formed; bond dissociation enthalpy (kcal/mol)
C-C: [CH3] (methyl radical) + C[C](C)c1ncc(Br)cn1; 74.9
C-Br: CC(C)(C)c1nc[c]cn1 + [Br] (bromine atom); 82.2
C-C: C[C](C)C (tert-butyl radical) + Brc1cn[c]nc1; 99.6
C-H: [CH2]C(C)(C)c1ncc(Br)cn1 + [H] (hydrogen atom); 102.3
C-H: CC(C)(C)c1n[c]c(Br)cn1 + [H] (hydrogen atom); 106.9